Bond dissociation enthalpy by substituent, calculated (isolated molecules, 298.15 K, machine-learned potential, ±0.5 kcal/mol)

substituent	molecule	product	bond dissociation enthalpy (kcal/mol)
carbamoyl	NC(=O)C1CN(N)CCO1	NC(=O)C1[CH]N(N)CCO1 + [H]	94.0
benzyl	NN1CCOC(Cc2ccccc2)C1	NN1[CH]C(Cc2ccccc2)OCC1 + [H]	93.8
methoxy	COC1CN(N)CCO1	COC1[CH]N(N)CCO1 + [H]	93.0
vinyl	C=CC1CN(N)CCO1	C=CC1[CH]N(N)CCO1 + [H]	94.4
H	NN1CCOCC1	NN1[CH]COCC1 + [H]	93.9
formyl	NN1CCOC(C=O)C1	NN1[CH]C(C=O)OCC1 + [H]	93.7
phenyl	NN1CCOC(c2ccccc2)C1	NN1[CH]C(c2ccccc2)OCC1 + [H]	94.3
mercapto	NN1CCOC(S)C1	NN1[CH]C(S)OCC1 + [H]	93.6
tert-butyl	CC(C)(C)C1CN(N)CCO1	CC(C)(C)C1[CH]N(N)CCO1 + [H]	93.3
ethyl	CCC1CN(N)CCO1	CCC1[CH]N(N)CCO1 + [H]	93.9
acetoxy	CC(=O)OC1CN(N)CCO1	CC(=O)OC1[CH]N(N)CCO1 + [H]	91.8
methyl	CC1CN(N)CCO1	CC1[CH]N(N)CCO1 + [H]	93.9
methylthio	CSC1CN(N)CCO1	CSC1[CH]N(N)CCO1 + [H]	91.9
trifluoromethyl	NN1CCOC(C(F)(F)F)C1	NN1[CH]C(C(F)(F)F)OCC1 + [H]	94.6
hydroxy	NN1CCOC(O)C1	NN1[CH]C(O)OCC1 + [H]	94.2
ethynyl	C#CC1CN(N)CCO1	C#CC1[CH]N(N)CCO1 + [H]	94.3
isopropyl	CC(C)C1CN(N)CCO1	CC(C)C1[CH]N(N)CCO1 + [H]	90.0
carboxy	NN1CCOC(C(=O)O)C1	NN1[CH]C(C(=O)O)OCC1 + [H]	96.0
aminomethyl	NCC1CN(N)CCO1	NCC1[CH]N(N)CCO1 + [H]	93.7
dimethylamino	CN(C)C1CN(N)CCO1	CN(C)C1[CH]N(N)CCO1 + [H]	92.6

substituent	molecule	product	bond dissociation enthalpy (kcal/mol)
methylsulfonyl	CC(CS(C)(=O)=O)C(N)=O	CC([CH]S(C)(=O)=O)C(N)=O + [H]	99.1
acetyl	CC(=O)CC(C)C(N)=O	CC(=O)[CH]C(C)C(N)=O + [H]	91.1
dimethylamino	CC(CN(C)C)C(N)=O	CC([CH]N(C)C)C(N)=O + [H]	92.9
vinyl	C=CCC(C)C(N)=O	C=C[CH]C(C)C(N)=O + [H]	85.2
isopropyl	CC(C)CC(C)C(N)=O	CC(C)[CH]C(C)C(N)=O + [H]	99.8
carboxy	CC(CC(=O)O)C(N)=O	CC([CH]C(=O)O)C(N)=O + [H]	93.3
trifluoromethyl	CC(CC(F)(F)F)C(N)=O	CC([CH]C(F)(F)F)C(N)=O + [H]	102.3
benzyl	CC(CCc1ccccc1)C(N)=O	CC([CH]Cc1ccccc1)C(N)=O + [H]	99.3
hydroxy	CC(CO)C(N)=O	CC([CH]O)C(N)=O + [H]	93.8
carbamoyl	CC(CC(N)=O)C(N)=O	CC([CH]C(N)=O)C(N)=O + [H]	93.3
methoxycarbonyl	COC(=O)CC(C)C(N)=O	COC(=O)[CH]C(C)C(N)=O + [H]	93.3
acetamido	CC(=O)NCC(C)C(N)=O	CC(=O)N[CH]C(C)C(N)=O + [H]	93.4
bromo	CC(CBr)C(N)=O	CC([CH]Br)C(N)=O + [H]	99.0
methylthio	CSCC(C)C(N)=O	CS[CH]C(C)C(N)=O + [H]	92.5
amino	CC(CN)C(N)=O	CC([CH]N)C(N)=O + [H]	92.7
nitro	CC(C[N+](=O)[O-])C(N)=O	CC([CH][N+](=O)[O-])C(N)=O + [H]	95.6
H	CC(C)C(N)=O	[CH2]C(C)C(N)=O + [H]	102.1
mercapto	CC(CS)C(N)=O	CC([CH]S)C(N)=O + [H]	94.8
hydroxymethyl	CC(CCO)C(N)=O	CC([CH]CO)C(N)=O + [H]	99.9
phenyl	CC(Cc1ccccc1)C(N)=O	CC([CH]c1ccccc1)C(N)=O + [H]	88.9